**Bonds broken and formed, calculated (isolated molecules, 298.15 K, bond dissociation enthalpies in kcal/mol, ±0.5 kcal/mol)**

O=[N+]([O-])c1cccnn1 + BrBr → O=[N+]([O-])c1cc(Br)cnn1 + Br: ΔH -8.2 kcal/mol
  broken: C-H in O=[N+]([O-])c1cccnn1 112.8, Br-Br in BrBr 46.0
  formed: C-Br in O=[N+]([O-])c1cc(Br)cnn1 79.8, H-Br in Br 87.2

C=C(C)C(O)(O)COC + ClCl → Cl + C=C(C)C(O)(O)COCCl: ΔH -30.7 kcal/mol
  broken: H-C in C=C(C)C(O)(O)COC 97.7, Cl-Cl in ClCl 57.8
  formed: H-Cl in Cl 103.0, C-Cl in C=C(C)C(O)(O)COCCl 83.2